Computed reaction energies (gas phase, 298.15 K, ±0.6 kcal/mol)

reaction: type | reaction enthalpy (kcal/mol)
CC1CCN(C(=O)O)C1 + CO (methanol) ⇌ COC(=O)N1CCC(C)C1 + O (water): esterification with methanol | -4.0
CC1CCN(C(=O)O)C1 + CN (methylamine) ⇌ CNC(=O)N1CCC(C)C1 + O (water): condensation of the acid with methylamine | -3.3
C#Cc1ccc(C)s1 + O[N+](=O)[O-] (nitric acid) ⇌ C#Cc1cc([N+](=O)[O-])c(C)s1 + O (water): nitration of the aromatic ring with nitric acid | -28.7
C#Cc1ccc(C)s1 + O[N+](=O)[O-] (nitric acid) ⇌ C#Cc1sc(C)cc1[N+](=O)[O-] + O (water): nitration of the aromatic ring with nitric acid | -26.4
C=C(C1CC1)S(C)=O + Br (hydrogen bromide) ⇌ CS(=O)C(C)(Br)C1CC1: addition of hydrogen bromide to the C=C bond | -18.7
C=C(C1CC1)S(C)=O + [H][H] (hydrogen) ⇌ C=C(C(C)C)S(C)=O: opening of the three-membered ring with hydrogen | -36.6